Proton affinities (computed, isolated molecules, 298.15 K, machine-learned potential, ±0.5 kcal/mol)

NCC1CC1B(O)O

| ion formed | atom | proton affinity (kcal/mol) |
| --- | --- | --- |
| [NH3+]CC1CC1B(O)O | N | 221.7 |
| NCC1CC1B(O)[OH2+] | O | 185.0 |

COC(C=O)CC(F)F

| ion formed | atom | proton affinity (kcal/mol) |
| --- | --- | --- |
| COC(C=[OH+])CC(F)F | O | 192.8 |
| C[OH+]C(C=O)CC(F)F | O | 192.6 |